## Vibrations of Nc1ccc2c(c1)CN(/C=N\O)[C@H](OC(F)(F)F)O2, C10H10F3N3O3 (computed, gas phase, harmonic)

Harmonic vibrations (cm^-1): 27, 31, 36, 61, 85, 112, 153, 165, 192, 211, 248, 260, 303, 328, 380, 389, 398, 417, 444, 446, 469, 486, 520, 556, 568, 603, 625, 647, 655, 697, 714, 753, 758, 771, 827, 840, 866, 881, 890, 934, 950, 961, 976, 1000, 1022, 1114, 1128, 1146, 1182, 1193, 1215, 1229, 1261, 1274, 1286, 1300, 1320, 1334, 1355, 1370, 1391, 1397, 1424, 1464, 1496, 1511, 1551, 1655, 1665, 1682, 1730, 3018, 3152, 3161, 3172, 3182, 3189, 3210, 3564, 3665, 3848
Zero-point energy: 553 kJ/mol
Entropy at 298.15 K (vibrations below 60 cm^-1 counted as 60): 545.4 J/(mol K)
Rotational constants (GHz): 0.426, 0.322, 0.208